# Calculated effects of one substituent (gas phase, 298.15 K, ±0.6 kcal/mol)

## Bond dissociation enthalpy

| substituent | molecule | product | bond dissociation enthalpy (kcal/mol) |
| --- | --- | --- | --- |
| tert-butyl | CC(C)(C)C1=CCCS1(=O)=O | CC(C)(C)C1=[C]CCS1(=O)=O + [H] | 111.1 |
| 4-aminophenyl | Nc1ccc(C2=CCCS2(=O)=O)cc1 | Nc1ccc(C2=[C]CCS2(=O)=O)cc1 + [H] | 111.5 |
| isopropenyl | C=C(C)C1=CCCS1(=O)=O | C=C(C)C1=[C]CCS1(=O)=O + [H] | 111.6 |
| cyclopropyl | O=S1(=O)CCC=C1C1CC1 | O=S1(=O)CC[C]=C1C1CC1 + [H] | 111.8 |
| allyl | C=CCC1=CCCS1(=O)=O | C=CCC1=[C]CCS1(=O)=O + [H] | 112.2 |

## Deprotonation enthalpy

| substituent | molecule | product | deprotonation enthalpy (kcal/mol) |
| --- | --- | --- | --- |
| formyl | COC(=O)CS(=O)(=O)NCC=O | COC(=O)CS(=O)(=O)N[CH-]C=O | 339.9 |
| acetyl | COC(=O)CS(=O)(=O)NCC(C)=O | COC(=O)CS(=O)(=O)N[CH-]C(C)=O | 343.2 |
| carboxy | COC(=O)CS(=O)(=O)NCC(=O)O | COC(=O)CS(=O)(=O)N[CH-]C(=O)O | 347.0 |
| methylsulfonyl | COC(=O)CS(=O)(=O)NCS(C)(=O)=O | COC(=O)CS(=O)(=O)N[CH-]S(C)(=O)=O | 350.3 |
| cyano | COC(=O)CS(=O)(=O)NCC#N | COC(=O)CS(=O)(=O)N[CH-]C#N | 351.3 |